## Bonds broken and formed, computed (gas phase, 298.15 K, bond dissociation enthalpies in kcal/mol, ±0.6 kcal/mol)

CC(CCC=O)P(C)(C)=O + S (hydrogen sulfide) -> O=CCS + CC(C)P(C)(C)=O
Broken: C-C in CC(CCC=O)P(C)(C)=O 82.8, S-H in S (hydrogen sulfide) 90.9
Formed: C-S in O=CCS 67.1, C-H in CC(C)P(C)(C)=O 100.7
ΔH = 173.7 - 167.8 = 5.9 kcal/mol

CC(=O)OCOC(=O)c1cccc(CO)c1 + Cl (hydrogen chloride) -> CC(=O)OCl + COC(=O)c1cccc(CO)c1
Broken: O-C in CC(=O)OCOC(=O)c1cccc(CO)c1 89.6, Cl-H in Cl (hydrogen chloride) 103.0
Formed: O-Cl in CC(=O)OCl 47.0, C-H in COC(=O)c1cccc(CO)c1 99.2
ΔH = 192.6 - 146.2 = 46.4 kcal/mol